# Computed conformers (gas phase, atoms numbered as in the SMILES, hydrogens last, ±0.004 eV)

## CO[C@](O)(CN(C)C)[S@](C)=O

| conformer | shape | ΔE (eV) |
| --- | --- | --- |
| 1 | C1-O2-C3-O4 -38°; O2-C3-O4-H15 94°; O2-C3-C5-N6 -70°; C3-C5-N6-C7 87°; O2-C3-S9-C10 22°; hydrogen bond O4-H···O11 1.87 Å | 0.000 |
| 2 | C1-O2-C3-O4 52°; O2-C3-O4-H15 84°; O2-C3-C5-N6 -65°; C3-C5-N6-C7 87°; O2-C3-S9-C10 22°; hydrogen bond O4-H···O11 1.87 Å | 0.026 |
| 3 | C1-O2-C3-O4 48°; O2-C3-O4-H15 -133°; O2-C3-C5-N6 138°; C3-C5-N6-C7 -134°; O2-C3-S9-C10 -73°; hydrogen bond O4-H···N6 1.82 Å | 0.054 |
| 4 | C1-O2-C3-O4 -45°; O2-C3-O4-H15 -105°; O2-C3-C5-N6 95°; C3-C5-N6-C7 152°; O2-C3-S9-C10 -167°; hydrogen bond O4-H···N6 1.89 Å | 0.065 |
| 5 | C1-O2-C3-O4 -37°; O2-C3-O4-H15 84°; O2-C3-C5-N6 -148°; C3-C5-N6-C7 -73°; O2-C3-S9-C10 37°; hydrogen bond O4-H···O11 2.04 Å | 0.087 |

## CO[C@](O)(CN(C)C)[S@@](C)=O

| conformer | shape | ΔE (eV) |
| --- | --- | --- |
| 1 | C1-O2-C3-O4 -50°; O2-C3-O4-H15 92°; O2-C3-C5-N6 -76°; C3-C5-N6-C7 79°; O2-C3-S9-C10 162°; hydrogen bond O4-H···O11 1.82 Å | 0.000 |
| 2 | C1-O2-C3-O4 51°; O2-C3-O4-H15 77°; O2-C3-C5-N6 -71°; C3-C5-N6-C7 78°; O2-C3-S9-C10 168°; hydrogen bond O4-H···O11 1.87 Å | 0.035 |
| 3 | C1-O2-C3-O4 -41°; O2-C3-O4-H15 -109°; O2-C3-C5-N6 95°; C3-C5-N6-C7 -83°; O2-C3-S9-C10 57°; hydrogen bond O4-H···N6 1.91 Å | 0.059 |
| 4 | C1-O2-C3-O4 -45°; O2-C3-O4-H15 -116°; O2-C3-C5-N6 126°; C3-C5-N6-C7 -132°; O2-C3-S9-C10 50°; hydrogen bond O4-H···N6 1.80 Å | 0.114 |
| 5 | C1-O2-C3-O4 -48°; O2-C3-O4-H15 92°; O2-C3-C5-N6 51°; C3-C5-N6-C7 -77°; O2-C3-S9-C10 158°; hydrogen bond O4-H···O11 1.81 Å | 0.172 |

## O=CCC(=O)OCS

| conformer | shape | ΔE (eV) |
| --- | --- | --- |
| 1 | O1-C2-C3-C4 -138°; C2-C3-C4-O5 -14°; C3-C4-O6-C7 178°; C4-O6-C7-S8 -77°; O6-C7-S8-H14 80° | 0.000 |
| 2 | O1-C2-C3-C4 1°; C2-C3-C4-O5 -98°; C3-C4-O6-C7 -177°; C4-O6-C7-S8 -78°; O6-C7-S8-H14 80° | 0.007 |
| 3 | O1-C2-C3-C4 -134°; C2-C3-C4-O5 -149°; C3-C4-O6-C7 -180°; C4-O6-C7-S8 77°; O6-C7-S8-H14 -80° | 0.030 |
| 4 | O1-C2-C3-C4 -143°; C2-C3-C4-O5 -26°; C3-C4-O6-C7 178°; C4-O6-C7-S8 -170°; O6-C7-S8-H14 -74° | 0.098 |
| 5 | O1-C2-C3-C4 -139°; C2-C3-C4-O5 -6°; C3-C4-O6-C7 179°; C4-O6-C7-S8 175°; O6-C7-S8-H14 75° | 0.104 |

## C[S@](=O)c1nccc(-c2ccc([N+](=O)[O-])cc2)n1

| conformer | shape | ΔE (eV) |
| --- | --- | --- |
| 1 | C1-S2-C4-N5 -68°; C7-C8-C9-C10 -164°; C11-C12-N13-O14 0° | 0.000 |
| 2 | C1-S2-C4-N5 -64°; C7-C8-C9-C10 -14°; C11-C12-N13-O14 0° | 0.001 |
| 3 | C1-S2-C4-N5 114°; C7-C8-C9-C10 -22°; C11-C12-N13-O14 179° | 0.043 |

## OC(O)(CS)c1ccncc1

| conformer | shape | ΔE (eV) |
| --- | --- | --- |
| 1 | H12-O1-C2-O3 72°; O1-C2-O3-H13 53°; O1-C2-C4-S5 53°; C2-C4-S5-H16 63°; O1-C2-C6-C7 -157° | 0.000 |
| 2 | H12-O1-C2-O3 -51°; O1-C2-O3-H13 -68°; O1-C2-C4-S5 68°; C2-C4-S5-H16 110°; O1-C2-C6-C7 -147° | 0.079 |
| 3 | H12-O1-C2-O3 -57°; O1-C2-O3-H13 -63°; O1-C2-C4-S5 -179°; C2-C4-S5-H16 63°; O1-C2-C6-C7 -33° | 0.150 |
| 4 | H12-O1-C2-O3 -59°; O1-C2-O3-H13 -64°; O1-C2-C4-S5 177°; C2-C4-S5-H16 70°; O1-C2-C6-C7 39° | 0.160 |

## Cc1cccc(CCS(C)(=O)=O)c1

| conformer | shape | ΔE (eV) |
| --- | --- | --- |
| 1 | C5-C6-C7-C8 -68°; C6-C7-C8-S9 -67°; C7-C8-S9-C10 83° | 0.000 |
| 2 | C5-C6-C7-C8 89°; C6-C7-C8-S9 -180°; C7-C8-S9-C10 179° | 0.044 |
| 3 | C5-C6-C7-C8 -89°; C6-C7-C8-S9 180°; C7-C8-S9-C10 -180° | 0.045 |
| 4 | C5-C6-C7-C8 -99°; C6-C7-C8-S9 -173°; C7-C8-S9-C10 -67° | 0.060 |
| 5 | C5-C6-C7-C8 -86°; C6-C7-C8-S9 175°; C7-C8-S9-C10 68° | 0.062 |